**Reaction energies, calculated (gas phase, 298.15 K, ±0.016 to 0.03 eV)**

reaction: type | ΔH (eV) | ΔG (eV) | log10 K
C=CC(Cl)(CCO)OC#N + Cl = C=CC(CCO)OC#N + ClCl: reverse of the chlorination of a saturated carbon | 1.186 | 1.113 | -18.8
C=CC(CC=O)OC#N + [H][H] = C=CC(CCO)OC#N: reverse of the loss of hydrogen from the alcohol | -0.845 | -0.469 | 7.9
CC(Br)C(CCO)OC#N = C=CC(CCO)OC#N + Br: reverse of the addition of hydrogen bromide to the C=C bond | 0.766 | 0.269 | -4.5
N#COC(CCO)C1CC=CCC1 = C=CC(CCO)OC#N + C=CC=C: reverse of the Diels-Alder reaction with 1,3-butadiene | 1.736 | 1.076 | -18.2
CN(C)C(F)CCl + Cl = CC(F)N(C)C + ClCl: reverse of the chlorination of a saturated carbon | 1.124 | 1.112 | -18.8
CC(F)N(C)CCl + Cl = CC(F)N(C)C + ClCl: reverse of the chlorination of a saturated carbon | 1.351 | 1.340 | -22.7
CC + CN(C)CF = CC(F)N(C)C + C: reverse of the exchange of groups with methane | -0.280 | -0.238 | 4.0
C=C1CC(CC)CO1 + O = CCC1COC(CO)C1: reverse of the loss of water | -0.212 | 0.281 | -4.7
CCC1COC(Cl)(CO)C1 + Cl = CCC1COC(CO)C1 + ClCl: reverse of the chlorination of a saturated carbon | 1.577 | 1.552 | -26.2
OCC1CC(CCCl)CO1 + Cl = CCC1COC(CO)C1 + ClCl: reverse of the chlorination of a saturated carbon | 1.218 | 1.213 | -20.5
CCC1COC(C)C1 + CO = CCC1COC(CO)C1 + C: reverse of the exchange of groups with methane | -0.314 | -0.197 | 3.3
C#CC#[N+][O-] + CC = CC#CC#[N+][O-] + C: reverse of the exchange of groups with methane | -0.404 | -0.402 | 6.8
[O-][N+]#CC#CCCl + Cl = CC#CC#[N+][O-] + ClCl: reverse of the chlorination of a saturated carbon | 0.959 | 0.980 | -16.6
CC=CC#[N+][O-] = CC#CC#[N+][O-] + [H][H]: reverse of the hydrogenation of the C#C bond to C=C | 1.729 | 1.381 | -23.3
C#CC + CC#[N+][O-] = CC#CC#[N+][O-] + C: reverse of the exchange of groups with methane | -0.288 | -0.229 | 3.9
COC(=O)C(Cl)C(C)CS + Cl = COC(=O)CC(C)CS + ClCl: reverse of the chlorination of a saturated carbon | 1.132 | 1.121 | -18.9
COC(=O)CC(C)C + CS = COC(=O)CC(C)CS + C: reverse of the exchange of groups with methane | -0.168 | -0.051 | 0.9
CCCC(=O)OC + CCS = COC(=O)CC(C)CS + C: reverse of the exchange of groups with methane | -0.206 | -0.078 | 1.3
COC(=O)CC(CS)CCl + Cl = COC(=O)CC(C)CS + ClCl: reverse of the chlorination of a saturated carbon | 1.221 | 1.211 | -20.5
CC=NC + O = CC=O + CN: reverse of the imine formation with methylamine | 0.208 | 0.148 | -2.5
COC(C)O = CC=O + CO: reverse of the addition of methanol to the carbonyl group | 0.511 | -0.040 | 0.7
CC(=O)O + O = CC=O + OO: reverse of the oxidation of the C(=O)-H group with hydrogen peroxide | 3.849 | 3.808 | -64.4
C=O + CC = CC=O + C: reverse of the exchange of groups with methane | -0.476 | -0.483 | 8.2